Geometry and vibrations (computed, isolated molecules, Å, at the energy minimum)

c1cc(SCC2CCC2)c(S[C@H]2C[C@H]3CC[C@@H]3[C@H]3CCCC[C@@H]32)[nH]1, C21H31NS2:

Harmonic vibrations (cm^-1): 11, 26, 32, 43, 49, 73, 80, 109, 121, 126, 137, 162, 184, 196, 216, 228, 237, 280, 283, 299, 336, 361, 371, 374, 393, 402, 409, 457, 463, 480, 504, 513, 522, 536, 553, 619, 647, 652, 678, 729, 734, 768, 774, 790, 794, 822, 837, 856, 858, 865, 867, 895, 907, 910, 915, 930, 938, 943, 952, 963, 979, 987, 1004, 1011, 1033, 1041, 1053, 1061, 1074, 1085, 1086, 1103, 1106, 1122, 1140, 1143, 1145, 1156, 1165, 1175, 1198, 1201, 1209, 1211, 1214, 1218, 1232, 1235, 1246, 1251, 1256, 1256, 1260, 1261, 1269, 1275, 1284, 1292, 1297, 1302, 1306, 1319, 1329, 1334, 1355, 1362, 1374, 1380, 1387, 1389, 1393, 1401, 1417, 1434, 1447, 1461, 1474, 1482, 1484, 1488, 1489, 1489, 1492, 1493, 1505, 1509, 1516, 1557, 2974, 2979, 2989, 3003, 3008, 3011, 3017, 3020, 3021, 3035, 3046, 3047, 3057, 3057, 3058, 3060, 3062, 3065, 3070, 3076, 3087, 3092, 3098, 3111, 3119, 3123, 3129, 3134, 3250, 3273, 3666
Zero-point energy: 1271.9 kJ/mol
Entropy at 298.15 K (vibrations below 60 cm^-1 counted as 60): 664.8 J/(mol K)
Rotational constants (GHz): 0.302, 0.140, 0.109

55
c1cc(SCC2CCC2)c(S[C@H]2C[C@H]3CC[C@@H]3[C@H]3CCCC[C@@H]32)[nH]1 C21H31NS2
C -1.508 -2.178 -3.349
C 3.391 3.633 2.435
C -3.863 1.259 1.510
H -1.600 0.302 -2.184
H -1.436 2.084 -0.103
H -3.795 -0.686 -2.864
H -4.597 -1.853 -1.823
H -2.651 -1.833 -0.286
C -3.617 -1.517 -2.171
C 2.328 2.513 2.377
C -0.688 -1.633 -2.183
C 2.616 -1.127 0.351
C 3.426 0.138 2.643
H -1.623 -1.389 -4.100
C -1.273 1.193 0.512
H -3.473 -2.980 -3.757
H -0.626 1.471 1.344
H -0.481 -2.437 -1.468
C 2.148 -0.443 -0.761
H -3.992 1.285 2.589
H 4.368 -0.389 2.487
C -0.568 0.100 -0.316
H 2.659 -0.616 -2.789
H 1.519 2.606 1.658
C 4.466 2.542 2.635
H 0.277 -1.281 -2.547
H -4.015 2.256 1.097
H 3.589 1.456 0.961
H 3.500 4.118 1.466
C 3.463 1.521 2.044
C -2.591 0.598 0.937
H -0.971 -2.997 -3.830
H 4.330 -2.402 -2.183
H -0.261 -0.696 0.366
C -3.432 0.148 -0.247
H -5.622 0.485 0.271
N 2.821 -0.931 -1.850
H 4.633 2.347 3.696
H 4.137 -2.756 0.505
C -2.889 -2.639 -2.900
C 3.591 -2.059 -0.107
S 2.077 -0.898 1.999
C -2.806 -1.003 -0.988
C -4.660 0.199 0.690
C 3.704 -1.903 -1.465
C -1.416 -0.503 -1.459
S 0.994 0.851 -0.920
H 1.914 2.306 3.366
H -2.783 -3.494 -2.226
H 5.426 2.662 2.139
H -2.389 -0.288 1.551
H 3.291 4.394 3.205
H -4.768 -0.725 1.259
H 3.243 0.193 3.718
H -3.520 0.998 -0.936

NCc1cccc(C(=O)CF)c1, C9H10FNO:

Harmonic vibrations (cm^-1): 35, 50, 94, 114, 150, 185, 245, 275, 309, 335, 413, 422, 461, 476, 566, 616, 672, 706, 776, 808, 856, 891, 925, 948, 998, 1008, 1016, 1019, 1026, 1070, 1115, 1140, 1179, 1184, 1211, 1279, 1286, 1299, 1341, 1348, 1420, 1428, 1467, 1490, 1514, 1525, 1637, 1652, 1662, 1768, 3000, 3048, 3059, 3100, 3173, 3196, 3201, 3213, 3505, 3594
Zero-point energy: 463.5 kJ/mol
Entropy at 298.15 K (vibrations below 60 cm^-1 counted as 60): 443.0 J/(mol K)
Rotational constants (GHz): 1.430, 0.579, 0.419

22
NCc1cccc(C(=O)CF)c1 C9H10FNO
C -1.886 -0.146 -1.678
H 3.621 -1.294 -0.732
C -2.160 0.280 -0.389
H 0.228 0.108 3.017
C 1.893 -0.588 -1.566
H 2.300 -2.133 -0.293
C 0.473 -0.301 -1.149
H -2.688 -0.261 -2.392
H 0.413 1.789 2.482
H -0.369 -0.778 -3.060
H 1.872 -1.188 -2.482
C -1.118 0.418 0.531
O -2.585 1.106 2.258
C 0.190 0.128 0.147
C -0.293 1.057 2.878
C -0.576 -0.437 -2.053
H 1.015 0.212 0.841
H -3.167 0.507 -0.069
F -0.747 1.492 4.091
H 2.387 0.353 -1.815
C -1.450 0.878 1.910
N 2.648 -1.201 -0.475

O=C[C@H]1CCN(CO)c2conc2C1, C9H12N2O3:

Harmonic vibrations (cm^-1): 53, 82, 102, 117, 159, 200, 212, 256, 275, 292, 346, 361, 396, 426, 461, 480, 537, 603, 632, 709, 714, 798, 812, 822, 855, 894, 925, 939, 958, 983, 1017, 1050, 1080, 1103, 1130, 1148, 1162, 1182, 1202, 1226, 1265, 1291, 1291, 1309, 1324, 1342, 1390, 1401, 1404, 1424, 1425, 1443, 1465, 1471, 1485, 1499, 1532, 1550, 1662, 1783, 2911, 2974, 3001, 3002, 3024, 3052, 3062, 3076, 3112, 3122, 3277, 3821
Zero-point energy: 555.6 kJ/mol
Entropy at 298.15 K (vibrations below 60 cm^-1 counted as 60): 459.4 J/(mol K)
Rotational constants (GHz): 0.909, 0.557, 0.368

26
O=C[C@H]1CCN(CO)c2conc2C1 C9H12N2O3
H 2.046 -0.720 0.805
H -0.910 1.309 1.822
H 0.787 1.975 0.148
H 3.686 1.121 1.083
C 0.956 1.126 0.816
H -2.859 2.165 0.024
H -0.245 -0.331 1.866
C -1.656 -2.078 -0.803
C -0.940 -0.949 -0.559
C -0.391 0.555 1.233
O -3.050 1.622 0.793
C 0.315 -1.207 -1.188
C 1.501 -0.310 -1.242
H -2.913 -0.285 1.363
N 0.332 -2.387 -1.750
C -2.681 0.309 0.473
O -0.921 -2.943 -1.528
C 1.931 0.150 0.145
H -2.652 -2.398 -0.555
H 2.315 -0.836 -1.736
C 3.283 0.821 0.097
O 3.901 1.051 -0.912
N -1.279 0.235 0.109
H 1.269 0.567 -1.850
H 1.429 1.518 1.721
H -3.254 -0.078 -0.373